Calculated heats of reaction (gas phase, 298.15 K, machine-learned potential, ±0.03 eV)

| reaction | type | ΔH (eV) | ΔG (eV) |
| --- | --- | --- | --- |
| C=CN1CCOC(C(=O)OC)C1 + BrBr ⇌ COC(=O)C1CN(C(Br)CBr)CCO1 | addition of bromine to the C=C bond | -1.269 | -0.780 |
| C=CN1CCOC(C(=O)OC)C1 + [H][H] ⇌ CCN1CCOC(C(=O)OC)C1 | hydrogenation of the C=C bond | -1.132 | -0.760 |
| C=Cc1ccc(-c2ccccc2)s1 + ClCl ⇌ C=Cc1ccc(-c2cccc(Cl)c2)s1 + Cl | chlorination of the aromatic ring | -1.280 | -1.257 |
| C=Cc1ccc(-c2ccccc2)s1 + O ⇌ CC(O)c1ccc(-c2ccccc2)s1 | addition of water to the C=C bond | -0.382 | 0.099 |
| CP(C)C(Br)CCc1ccc(C#N)cc1 + O[N+](=O)[O-] ⇌ CP(C)C(Br)CCc1ccc(C#N)c([N+](=O)[O-])c1 + O | nitration of the aromatic ring with nitric acid | -1.029 | -0.948 |
| CP(C)C(Br)CCc1ccc(C#N)cc1 ⇌ CP(C)C=CCc1ccc(C#N)cc1 + Br | loss of hydrogen bromide | 0.772 | 0.268 |